Geometry, calculated (gas phase, Å, at the energy minimum):

**NC[P@H]Cc1ccncc1, C7H11N2P**

Rotational constants (GHz): 2.135, 0.727, 0.615

21
C7H11N2P
C -0.37 0.45 0.86
C 1.01 0.62 0.82
H 0.58 -0.98 -1.24
N 1.31 -0.74 2.79
H -0.79 1.94 -0.61
P -1.67 -0.05 -1.62
H -0.12 -1.49 -2.78
H 2.87 0.13 1.78
C -0.88 -0.33 1.89
H -1.95 -0.50 1.98
C 1.80 0.01 1.80
C 0.02 -0.63 -2.11
H -2.02 -1.20 -0.87
H 1.66 0.22 -2.99
C -1.25 1.06 -0.18
H 1.47 1.21 0.04
N 0.73 0.50 -2.71
H -0.41 -1.49 3.63
H 0.25 0.81 -3.55
H -2.21 1.36 0.25
C -0.02 -0.89 2.82

**NC[P@H]O, CH6NOP**

Rotational constants (GHz): 10.030, 4.583, 3.528

10
CH6NOP
H 1.34 -0.91 0.41
H -1.36 -0.64 -0.68
P 0.81 1.38 -0.11
H -0.24 1.65 -1.04
H -0.78 -1.83 0.28
C 0.64 -0.45 -0.29
N -0.72 -0.84 0.08
H 0.94 -0.74 -1.30
O 0.02 1.55 1.30
H -0.65 0.84 1.36